Computed enthalpies of homolysis (gas phase, 298.15 K, some bonds left out, ±2 kJ/mol)

**CS(=O)(=O)C(N)CC=O**

bond	radicals formed	enthalpy of homolysis (kJ/mol)
C-S	methyl radical, [CH3] + NC(CC=O)[S](=O)=O	288
C-S	C[S](=O)=O + N[CH]CC=O	277
C-N	CS(=O)(=O)[CH]CC=O + amino radical, [NH2]	373
C-C	CS(=O)(=O)[CH]N + [CH2]C=O	313
C-C	[CH2]C(N)S(C)(=O)=O + formyl radical, [CH]=O	351
C-H	[CH2]S(=O)(=O)C(N)CC=O + hydrogen atom, [H]	437
C-H	CS(=O)(=O)[C](N)CC=O + hydrogen atom, [H]	375
N-H	CS(=O)(=O)C([NH])CC=O + hydrogen atom, [H]	433
C-H	CS(=O)(=O)C(N)[CH]C=O + hydrogen atom, [H]	386
C-H	CS(=O)(=O)C(N)C[C]=O + hydrogen atom, [H]	378

**CC(=O)N=CC(C)C**

bond	radicals formed	enthalpy of homolysis (kJ/mol)
C-C	methyl radical, [CH3] + CC(C)C=N[C]=O	308
C-N	acetyl radical, C[C]=O + CC(C)C=[N]	319
C-C	[CH]=NC(C)=O + isopropyl radical, C[CH]C	379
C-C	C[CH]C=NC(C)=O + methyl radical, [CH3]	316
C-H	[CH2]C(=O)N=CC(C)C + hydrogen atom, [H]	405
C-H	CC(=O)N=[C]C(C)C + hydrogen atom, [H]	409
C-H	C[C](C)C=NC(C)=O + hydrogen atom, [H]	345
C-H	[CH2]C(C)C=NC(C)=O + hydrogen atom, [H]	428

**C=CCC=CC(=O)CCC**

bond	radicals formed	enthalpy of homolysis (kJ/mol)
C-C	vinyl radical, [CH]=C + [CH2]C=CC(=O)CCC	347
C-C	allyl radical, [CH2]C=C + [CH]=CC(=O)CCC	361
C-C	[CH]=CCC=C + CCC[C]=O	403
C-C	C=CCC=C[C]=O + [CH2]CC	348
C-C	[CH2]C(=O)C=CCC=C + ethyl radical, [CH2]C	350
C-C	[CH2]CC(=O)C=CCC=C + methyl radical, [CH3]	373
C-H	[CH]=CCC=CC(=O)CCC + hydrogen atom, [H]	466
C-H	C=[C]CC=CC(=O)CCC + hydrogen atom, [H]	453
C-H	C=C[CH]C=CC(=O)CCC + hydrogen atom, [H]	316
C-H	C=CC[C]=CC(=O)CCC + hydrogen atom, [H]	450
C-H	C=CCC=[C]C(=O)CCC + hydrogen atom, [H]	458
C-H	C=CCC=CC(=O)[CH]CC + hydrogen atom, [H]	381
C-H	C=CCC=CC(=O)C[CH]C + hydrogen atom, [H]	413
C-H	[CH2]CCC(=O)C=CCC=C + hydrogen atom, [H]	424

**N#Cc1nncn1C(=O)C(C(=O)O)C(=O)C1CCc2[nH]nnc2C1**

bond	radicals formed	enthalpy of homolysis (kJ/mol)
C-C	[C]#N + O=C(O)C(C(=O)C1CCc2[nH]nnc2C1)C(=O)n1[c]nnc1	556
C-N	N#CC1=NN=C[N]1 + O=[C]C(C(=O)O)C(=O)C1CCc2[nH]nnc2C1	371
C-C	N#Cc1nncn1[C]=O + O=C(O)[CH]C(=O)C1CCc2[nH]nnc2C1	335
C-C	N#Cc1nncn1C(=O)[CH]C(=O)C1CCc2[nH]nnc2C1 + O=[C]O	340
C-O	N#Cc1nncn1C(=O)C([C]=O)C(=O)C1CCc2[nH]nnc2C1 + hydroxyl radical, [OH]	460
C-C	N#Cc1nncn1C(=O)[CH]C(=O)O + O=[C]C1CCc2[nH]nnc2C1	323
C-C	N#Cc1nncn1C(=O)C([C]=O)C(=O)O + [CH]1CCc2[nH]nnc2C1	369
C-H	N#Cc1nn[c]n1C(=O)C(C(=O)O)C(=O)C1CCc2[nH]nnc2C1 + hydrogen atom, [H]	505
C-H	N#Cc1nncn1C(=O)[C](C(=O)O)C(=O)C1CCc2[nH]nnc2C1 + hydrogen atom, [H]	387
O-H	N#Cc1nncn1C(=O)C(C([O])=O)C(=O)C1CCc2[nH]nnc2C1 + hydrogen atom, [H]	473
C-H	N#Cc1nncn1C(=O)C(C(=O)O)C(=O)[C]1CCc2[nH]nnc2C1 + hydrogen atom, [H]	369
C-H	N#Cc1nncn1C(=O)C(C(=O)O)C(=O)C1[CH]Cc2[nH]nnc2C1 + hydrogen atom, [H]	417
C-H	N#Cc1nncn1C(=O)C(C(=O)O)C(=O)C1C[CH]c2[nH]nnc2C1 + hydrogen atom, [H]	371
N-H	N#Cc1nncn1C(=O)C(C(=O)O)C(=O)C1CCC2=C(C1)N=N[N]2 + hydrogen atom, [H]	435
C-H	N#Cc1nncn1C(=O)C(C(=O)O)C(=O)C1[CH]c2nn[nH]c2CC1 + hydrogen atom, [H]	370

**COCC(OC(F)(F)F)(Sc1nc(F)ns1)B(O)OC(=O)OC**

bond	radicals formed	enthalpy of homolysis (kJ/mol)
C-O	methyl radical, [CH3] + COC(=O)OB(O)C(C[O])(OC(F)(F)F)Sc1nc(F)ns1	383
C-O	methoxy radical, C[O] + [CH2]C(OC(F)(F)F)(Sc1nc(F)ns1)B(O)OC(=O)OC	373
C-C	[CH2]OC + COC(=O)OB(O)[C](OC(F)(F)F)Sc1nc(F)ns1	324
C-O	COC[C](Sc1nc(F)ns1)B(O)OC(=O)OC + [O]C(F)(F)F	345
C-O	COCC([O])(Sc1nc(F)ns1)B(O)OC(=O)OC + F[C](F)F	417
C-F	COCC(O[C](F)F)(Sc1nc(F)ns1)B(O)OC(=O)OC + fluorine atom, [F]	539
C-S	COC[C](OC(F)(F)F)B(O)OC(=O)OC + Fc1nsc([S])n1	261
C-S	COCC([S])(OC(F)(F)F)B(O)OC(=O)OC + Fc1n[c]sn1	381
C-F	COCC(OC(F)(F)F)(Sc1n[c]ns1)B(O)OC(=O)OC + fluorine atom, [F]	536
C-B	COC[C](OC(F)(F)F)Sc1nc(F)ns1 + COC(=O)O[B]O	433
B-O	COCC([B]O)(OC(F)(F)F)Sc1nc(F)ns1 + COC([O])=O	613
C-O	COCC(OC(F)(F)F)(Sc1nc(F)ns1)B([O])O + CO[C]=O	464
C-O	COCC(OC(F)(F)F)(Sc1nc(F)ns1)B(O)O[C]=O + methoxy radical, C[O]	476
C-H	[CH2]OCC(OC(F)(F)F)(Sc1nc(F)ns1)B(O)OC(=O)OC + hydrogen atom, [H]	407
C-H	CO[CH]C(OC(F)(F)F)(Sc1nc(F)ns1)B(O)OC(=O)OC + hydrogen atom, [H]	392
O-H	COCC(OC(F)(F)F)(Sc1nc(F)ns1)B([O])OC(=O)OC + hydrogen atom, [H]	505
C-H	[CH2]OC(=O)OB(O)C(COC)(OC(F)(F)F)Sc1nc(F)ns1 + hydrogen atom, [H]	451

**CC(=O)CC#CCC(F)(F)F**

bond	radicals formed	enthalpy of homolysis (kJ/mol)
C-C	methyl radical, [CH3] + O=[C]CC#CCC(F)(F)F	360
C-C	acetyl radical, C[C]=O + [CH2]C#CCC(F)(F)F	301
C-C	[CH2]C(C)=O + [C]#CCC(F)(F)F	499
C-C	[C]#CCC(C)=O + [CH2]C(F)(F)F	528
C-C	[CH2]C#CCC(C)=O + F[C](F)F	368
C-F	CC(=O)CC#CC[C](F)F + fluorine atom, [F]	534
C-H	[CH2]C(=O)CC#CCC(F)(F)F + hydrogen atom, [H]	402
C-H	CC(=O)[CH]C#CCC(F)(F)F + hydrogen atom, [H]	351
C-H	CC(=O)CC#C[CH]C(F)(F)F + hydrogen atom, [H]	384

**C=Cc1ccc2nc(C(C)C)[nH]c2c1**

bond	radicals formed	enthalpy of homolysis (kJ/mol)
C-C	vinyl radical, [CH]=C + CC(C)c1nc2cc[c]cc2[nH]1	486
C-C	C=Cc1ccc2n[c][nH]c2c1 + isopropyl radical, C[CH]C	450
C-C	C=Cc1ccc2nc([CH]C)[nH]c2c1 + methyl radical, [CH3]	317
C-H	[CH]=Cc1ccc2nc(C(C)C)[nH]c2c1 + hydrogen atom, [H]	464
C-H	C=[C]c1ccc2nc(C(C)C)[nH]c2c1 + hydrogen atom, [H]	432
C-H	C=Cc1[c]cc2nc(C(C)C)[nH]c2c1 + hydrogen atom, [H]	470
C-H	C=Cc1c[c]c2nc(C(C)C)[nH]c2c1 + hydrogen atom, [H]	478
C-H	C=Cc1ccc2nc([C](C)C)[nH]c2c1 + hydrogen atom, [H]	354
C-H	[CH2]C(C)c1nc2ccc(C=C)cc2[nH]1 + hydrogen atom, [H]	426
N-H	C=Cc1ccc2c(c1)[N]C(C(C)C)=N2 + hydrogen atom, [H]	398
C-H	C=Cc1[c]c2[nH]c(C(C)C)nc2cc1 + hydrogen atom, [H]	473

**CSCC(=O)NCc1ccccc1**

bond	radicals formed	enthalpy of homolysis (kJ/mol)
C-S	methyl radical, [CH3] + O=C(C[S])NCc1ccccc1	315
C-S	C[S] + [CH2]C(=O)NCc1ccccc1	301
C-C	[CH2]SC + O=[C]NCc1ccccc1	345
C-N	CSC[C]=O + [NH]Cc1ccccc1	418
C-N	CSCC([NH])=O + benzyl radical, [CH2]c1ccccc1	360
C-C	[CH2]NC(=O)CSC + phenyl radical, [c]1ccccc1	405
C-H	[CH2]SCC(=O)NCc1ccccc1 + hydrogen atom, [H]	399
C-H	CS[CH]C(=O)NCc1ccccc1 + hydrogen atom, [H]	377
N-H	CSCC(=O)[N]Cc1ccccc1 + hydrogen atom, [H]	454
C-H	CSCC(=O)N[CH]c1ccccc1 + hydrogen atom, [H]	346
C-H	CSCC(=O)NCc1[c]cccc1 + hydrogen atom, [H]	471
C-H	CSCC(=O)NCc1c[c]ccc1 + hydrogen atom, [H]	471
C-H	CSCC(=O)NCc1cc[c]cc1 + hydrogen atom, [H]	472